Reaction enthalpies from bond strengths (computed, isolated molecules, 298.15 K, bond dissociation enthalpies in kcal/mol, from a machine-learned potential, ±0.5 kcal/mol):

CBc1ccc(N)cc1 + OO (hydrogen peroxide) -> Nc1ccc(BCO)cc1 + O (water)
Broken: C-H in CBc1ccc(N)cc1 95.0, O-O in OO (hydrogen peroxide) 50.1
Formed: C-O in Nc1ccc(BCO)cc1 83.7, H-O in O (water) 118.6
ΔH = 145.1 - 202.3 = -57.2 kcal/mol

CCOCN + F (hydrogen fluoride) -> NCOCF + C (methane)
Broken: C-C in CCOCN 86.8, F-H in F (hydrogen fluoride) 136.3
Formed: C-F in NCOCF 115.8, C-H in C (methane) 104.7
ΔH = 223.1 - 220.5 = 2.6 kcal/mol

C=CCC=CC[N+](=O)[O-] + OO (hydrogen peroxide) -> O (water) + C=CCC=C(O)C[N+](=O)[O-]
Broken: H-C in C=CCC=CC[N+](=O)[O-] 111.2, O-O in OO (hydrogen peroxide) 50.1
Formed: H-O in O (water) 118.6, C-O in C=CCC=C(O)C[N+](=O)[O-] 111.9
ΔH = 161.3 - 230.5 = -69.2 kcal/mol